Bond strengths, calculated (isolated molecules, 298.15 K, ±0.4 kcal/mol)

CP(C)CC(N)=S:

bond: radicals formed, bond dissociation enthalpy (kcal/mol)
C-P: C[P]C + [CH2]C(N)=S, 65.5
C-P: [CH3] + C[P]CC(N)=S, 74.8
C-C: [CH2]P(C)C + N[C]=S, 81.8
C-H: CP(C)[CH]C(N)=S + [H], 88.4
N-H: CP(C)CC([NH])=S + [H], 91.5
C-H: [CH2]P(C)CC(N)=S + [H], 96.4
C-N: CP(C)C[C]=S + [NH2], 97.5

CS(=O)(=O)CC(F)=S:

C-S: C[S](=O)=O + [CH2]C(F)=S, 52.8
C-S: [CH3] + O=[S](=O)CC(F)=S, 72.9
C-H: CS(=O)(=O)[CH]C(F)=S + [H], 89.9
C-C: [CH2]S(C)(=O)=O + F[C]=S, 91.3
C-H: [CH2]S(=O)(=O)CC(F)=S + [H], 104.9
C-F: CS(=O)(=O)C[C]=S + [F], 110.0

CS(=O)CC(=S)S(C)=O:

C-S: C[S]=O + [CH2]C(=S)S(C)=O, 35.0
C-S: CS(=O)C[C]=S + C[S]=O, 47.6
C-S: CS(=O)CC(=S)[S]=O + [CH3], 49.6
C-S: [CH3] + CS(=O)C(=S)C[S]=O, 55.4
C-C: [CH2]S(C)=O + CS(=O)[C]=S, 86.5
C-H: CS(=O)[CH]C(=S)S(C)=O + [H], 88.3
C-H: [CH2]S(=O)CC(=S)S(C)=O + [H], 100.7
C-H: [CH2]S(=O)C(=S)CS(C)=O + [H], 101.6

CSC(=S)CC=O:

C-S: [CH3] + O=CCC([S])=S, 69.3
C-C: [CH2]C(=S)SC + [CH]=O, 69.6
C-C: CS[C]=S + [CH2]C=O, 72.6
C-S: C[S] + O=CC[C]=S, 76.1
C-H: CSC(=S)[CH]C=O + [H], 82.1
C-H: CSC(=S)C[C]=O + [H], 89.1
C-H: [CH2]SC(=S)CC=O + [H], 95.2

CSC(=S)CP(C)C:

C-P: [CH2]C(=S)SC + C[P]C, 62.7
C-S: [CH3] + CP(C)CC([S])=S, 67.8
C-P: C[P]CC(=S)SC + [CH3], 74.6
C-S: C[S] + CP(C)C[C]=S, 75.6
C-C: CS[C]=S + [CH2]P(C)C, 78.0
C-H: CSC(=S)[CH]P(C)C + [H], 86.5
C-H: [CH2]SC(=S)CP(C)C + [H], 94.9
C-H: [CH2]P(C)CC(=S)SC + [H], 97.2

CSCC=S:

C-S: C[S] + [CH2]C=S, 54.5
C-H: CS[CH]C=S + [H], 74.0
C-S: [CH3] + [S]CC=S, 75.4
C-C: [CH2]SC + [CH]=S, 78.5
C-H: CSC[C]=S + [H], 93.2
C-H: [CH2]SCC=S + [H], 94.8

FC(F)(F)CC=S:

C-C: F[C](F)F + [CH2]C=S, 78.7
C-H: FC(F)(F)[CH]C=S + [H], 83.4
C-C: [CH2]C(F)(F)F + [CH]=S, 85.3
C-H: FC(F)(F)C[C]=S + [H], 92.0
C-F: [F] + F[C](F)CC=S, 126.8

N#CC(=S)CCC(=O)O:

C-C: [CH2]C(=S)C#N + [CH2]C(=O)O, 68.0
C-H: N#CC(=S)[CH]CC(=O)O + [H], 80.8
C-C: N#C[C]=S + [CH2]CC(=O)O, 82.8
C-C: [CH2]CC(=S)C#N + O=[C]O, 93.7
C-H: N#CC(=S)C[CH]C(=O)O + [H], 96.3
C-C: [C]#N + O=C(O)CC[C]=S, 109.4
C-O: N#CC(=S)CC[C]=O + [OH], 110.5
O-H: N#CC(=S)CCC([O])=O + [H], 111.0